**Computed bond dissociation enthalpy by substituent (isolated molecules, 298.15 K, ±2 kJ/mol)**

| substituent | molecule | product | bond dissociation enthalpy (kJ/mol) |
| --- | --- | --- | --- |
| dimethylamino | CN(C)c1ccc([N+](=O)[O-])cc1 | CN(C)c1c[c]c([N+](=O)[O-])cc1 + [H] | 481 |
| dimethylphosphino | CP(C)c1ccc([N+](=O)[O-])cc1 | CP(C)c1c[c]c([N+](=O)[O-])cc1 + [H] | 482 |
| aminomethyl | NCc1ccc([N+](=O)[O-])cc1 | NCc1c[c]c([N+](=O)[O-])cc1 + [H] | 482 |
| benzyl | O=[N+]([O-])c1ccc(Cc2ccccc2)cc1 | O=[N+]([O-])c1[c]cc(Cc2ccccc2)cc1 + [H] | 482 |
| methoxy | COc1ccc([N+](=O)[O-])cc1 | COc1c[c]c([N+](=O)[O-])cc1 + [H] | 482 |
| methylthio | CSc1ccc([N+](=O)[O-])cc1 | CSc1c[c]c([N+](=O)[O-])cc1 + [H] | 483 |
| hydroxymethyl | O=[N+]([O-])c1ccc(CO)cc1 | O=[N+]([O-])c1[c]cc(CO)cc1 + [H] | 483 |
| methyl | Cc1ccc([N+](=O)[O-])cc1 | Cc1c[c]c([N+](=O)[O-])cc1 + [H] | 483 |
| 2-hydroxyethyl | O=[N+]([O-])c1ccc(CCO)cc1 | O=[N+]([O-])c1[c]cc(CCO)cc1 + [H] | 483 |
| diazomethyl | [N-]=[N+]=Cc1ccc([N+](=O)[O-])cc1 | [N-]=[N+]=Cc1c[c]c([N+](=O)[O-])cc1 + [H] | 484 |
| fluoromethyl | O=[N+]([O-])c1ccc(CF)cc1 | O=[N+]([O-])c1[c]cc(CF)cc1 + [H] | 484 |
| bromo | O=[N+]([O-])c1ccc(Br)cc1 | O=[N+]([O-])c1[c]cc(Br)cc1 + [H] | 484 |
| ethynyl | C#Cc1ccc([N+](=O)[O-])cc1 ((4-nitrophenyl)acetylene) | C#Cc1c[c]c([N+](=O)[O-])cc1 + [H] | 484 |
| phosphono | O=[N+]([O-])c1ccc(P(=O)(O)O)cc1 | O=[N+]([O-])c1[c]cc(P(=O)(O)O)cc1 + [H] | 485 |
| carboxy | O=C(O)c1ccc([N+](=O)[O-])cc1 | O=C(O)c1c[c]c([N+](=O)[O-])cc1 + [H] | 485 |
| nitroamino | O=[N+]([O-])Nc1ccc([N+](=O)[O-])cc1 | O=[N+]([O-])Nc1c[c]c([N+](=O)[O-])cc1 + [H] | 485 |
| cyano | N#Cc1ccc([N+](=O)[O-])cc1 | N#Cc1c[c]c([N+](=O)[O-])cc1 + [H] | 487 |
| nitro | O=[N+]([O-])c1ccc([N+](=O)[O-])cc1 | O=[N+]([O-])c1[c]cc([N+](=O)[O-])cc1 + [H] | 487 |